Distorted molecules: calculated positions (bohr), relaxed positions (bohr), forces (hartree/bohr, ±0.00018) and work on the way back, half of force times distance (hartree); atoms in the order of the SMILES, hydrogens last

## CC(=O)O[C@@H](NOc1ccccc1)C(=O)O

atom x y z x0 y0 z0 Fx Fy Fz work
C1 -4.010 -4.573 -2.581 -3.902 -4.663 -2.548 0.0822 -0.0585 -0.0003 0.0071
C2 -3.396 -4.289 0.127 -3.390 -4.303 0.204 -0.0319 -0.0191 0.0778 0.0030
O3 -4.423 -5.292 2.009 -4.417 -5.371 1.925 0.0121 0.0091 -0.0585 0.0021
O4 -1.580 -2.641 0.607 -1.558 -2.543 0.559 0.0212 0.0183 -0.0441 0.0022
C5 -1.207 -1.931 3.039 -1.157 -1.856 3.097 0.0244 0.0479 0.0121 0.0028
N6 1.309 -0.568 3.221 1.279 -0.652 3.223 -0.0386 -0.0807 -0.0451 0.0039
O7 0.899 1.773 2.461 0.982 1.861 2.283 0.0262 0.0833 -0.0922 0.0130
C8 2.273 2.263 -0.055 2.229 2.268 0.028 -0.0979 0.1056 0.0817 0.0058
C9 1.814 4.829 -1.052 1.806 4.637 -1.030 0.0158 -0.0878 0.0258 0.0086
C10 3.053 5.169 -3.270 2.979 5.261 -3.290 -0.0364 0.1085 -0.0249 0.0066
C11 4.537 3.498 -4.531 4.562 3.535 -4.491 0.0144 -0.0534 0.0334 -0.0001
C12 4.982 1.150 -3.428 4.956 1.181 -3.405 -0.0169 0.0054 -0.0127 0.0002
C13 3.613 0.590 -1.150 3.795 0.519 -1.136 0.0866 -0.0577 -0.0704 0.0094
C14 -3.294 -0.207 3.976 -3.312 -0.134 3.964 -0.0848 0.0486 -0.0724 0.0030
O15 -5.164 0.492 2.492 -5.066 0.524 2.705 0.0911 -0.0336 0.0864 0.0131
O16 -2.860 0.665 6.347 -2.936 0.539 6.386 -0.0371 0.0042 -0.0140 0.0009
H17 -5.091 -6.279 -2.732 -5.059 -6.330 -2.818 -0.0056 -0.0053 -0.0083 0.0004
H18 -4.895 -3.035 -3.251 -4.903 -3.001 -3.238 -0.0367 0.0557 -0.0210 0.0010
H19 -2.086 -4.700 -3.753 -2.138 -4.814 -3.589 -0.0425 -0.0011 0.0267 0.0034
H20 -1.158 -3.443 4.238 -1.101 -3.515 4.319 0.0058 -0.0441 0.0327 0.0031
H21 1.571 -0.279 4.956 1.708 -0.371 5.071 0.0164 -0.0041 0.0811 0.0060
H22 0.500 5.949 -0.023 0.563 5.946 -0.078 -0.0023 0.0152 -0.0019 0.0000
H23 2.713 7.170 -4.196 2.648 7.099 -4.116 0.0097 -0.0422 0.0161 0.0018
H24 5.483 3.941 -6.161 5.471 4.025 -6.252 0.0167 0.0150 -0.0385 0.0023
H25 6.149 -0.275 -4.478 6.179 -0.174 -4.322 -0.0129 0.0142 0.0197 0.0021
H26 4.126 -1.156 -0.409 4.085 -1.311 -0.295 -0.0059 -0.0278 0.0205 0.0034
H27 -4.396 1.675 6.821 -4.307 1.648 6.847 0.0267 -0.0154 -0.0096 0.0013

Sum of the work: 0.1061 hartree. Energy above the relaxed shape: 0.1089 hartree

## C1C[C@@H]2C[C@H](C1)[C@H](C1CC1)C2

atom x y z x0 y0 z0 Fx Fy Fz work
C1 -2.558 1.913 -2.344 -2.558 1.913 -2.344 -0.0001 0.0007 -0.0004 0.0000
C2 -4.388 -0.240 -1.737 -4.388 -0.240 -1.737 0.0014 0.0051 0.0075 0.0000
C3 -3.297 -2.003 0.279 -3.297 -2.003 0.279 0.0187 -0.0343 -0.0344 0.0000
C4 -2.407 -0.817 2.555 -2.904 -0.482 2.711 -0.1778 0.1086 0.0643 0.0674
C5 -0.614 1.123 1.993 -0.614 1.123 1.993 0.0529 0.0044 -0.0155 0.0000
C6 -1.415 3.098 0.036 -1.415 3.098 0.036 -0.0072 -0.0048 0.0019 0.0000
C7 1.187 -0.914 0.940 1.187 -0.914 0.940 0.0313 0.0049 -0.0156 0.0000
C8 3.341 0.033 -0.654 3.341 0.033 -0.654 0.0026 -0.0030 -0.0024 0.0000
C9 5.617 1.151 0.618 5.617 1.151 0.618 -0.0006 -0.0001 0.0007 0.0000
C10 5.798 -1.390 -0.650 5.798 -1.390 -0.650 0.0008 -0.0001 -0.0012 0.0000
C11 -0.586 -2.846 -0.387 -0.586 -2.846 -0.387 0.0114 -0.0136 -0.0278 0.0000
H12 -1.042 1.175 -3.530 -1.042 1.175 -3.530 0.0003 -0.0002 -0.0003 0.0000
H13 -3.505 3.361 -3.466 -3.505 3.361 -3.466 0.0000 -0.0003 0.0003 0.0000
H14 -6.176 0.529 -1.042 -6.176 0.529 -1.042 0.0005 0.0000 0.0012 0.0000
H15 -4.813 -1.294 -3.460 -4.813 -1.294 -3.460 0.0010 -0.0015 0.0016 0.0000
H16 -4.556 -3.611 0.549 -4.556 -3.611 0.549 0.0014 0.0017 0.0032 0.0000
H17 -4.556 0.638 3.231 -4.556 0.638 3.231 0.0442 -0.0327 -0.0090 0.0000
H18 -2.444 -1.730 4.291 -2.444 -1.730 4.291 0.0182 -0.0286 0.0242 0.0000
H19 0.232 2.079 3.614 0.232 2.079 3.614 -0.0031 -0.0035 0.0005 0.0000
H20 -2.808 4.338 0.927 -2.808 4.338 0.927 -0.0006 -0.0010 0.0006 0.0000
H21 0.190 4.287 -0.478 0.190 4.287 -0.478 0.0010 -0.0015 0.0012 0.0000
H22 2.031 -1.849 2.583 2.031 -1.849 2.583 0.0000 0.0011 -0.0005 0.0000
H23 2.820 0.882 -2.441 2.820 0.882 -2.441 0.0000 -0.0001 0.0003 0.0000
H24 6.549 2.732 -0.273 6.549 2.732 -0.273 0.0000 0.0000 0.0001 0.0000
H25 5.623 1.190 2.660 5.623 1.190 2.660 0.0001 0.0000 0.0000 0.0000
H26 6.852 -1.517 -2.391 6.852 -1.517 -2.391 0.0003 0.0000 0.0003 0.0000
H27 5.921 -3.037 0.551 5.921 -3.037 0.551 -0.0001 0.0000 -0.0001 0.0000
H28 -0.277 -2.874 -2.426 -0.277 -2.874 -2.426 0.0037 -0.0011 -0.0011 0.0000
H29 -0.221 -4.750 0.301 -0.221 -4.750 0.301 -0.0002 -0.0001 0.0004 0.0000

Sum of the work: 0.0674 hartree. Energy above the relaxed shape: 0.0821 hartree

## C=C(C)/C(C)=N\C

atom x y z x0 y0 z0 Fx Fy Fz work
C1 1.980 -0.206 -2.857 1.980 -0.206 -2.857 -0.0044 -0.0013 -0.0028 0.0000
C2 1.422 -0.147 -0.397 1.422 -0.147 -0.397 0.0278 0.0081 -0.0019 0.0000
C3 3.594 0.447 1.484 3.379 0.388 1.588 -0.1627 -0.0440 0.0872 0.0233
C4 -1.188 -0.727 0.515 -1.188 -0.727 0.515 0.0043 0.0010 0.0059 0.0000
C5 -1.407 -2.956 2.264 -1.407 -2.956 2.264 -0.0001 -0.0006 -0.0002 0.0000
N6 -3.202 0.482 -0.024 -3.202 0.482 -0.024 0.0010 -0.0001 -0.0014 0.0000
C7 -3.133 2.712 -1.620 -3.133 2.712 -1.620 0.0001 0.0004 0.0001 0.0000
H8 0.555 -0.623 -4.261 0.555 -0.623 -4.261 0.0001 -0.0002 -0.0008 0.0000
H9 3.884 0.145 -3.514 3.884 0.145 -3.514 -0.0003 0.0000 -0.0003 0.0000
H10 3.669 -1.250 2.805 3.669 -1.250 2.805 0.0101 0.0190 -0.0171 0.0000
H11 5.179 0.878 0.723 5.179 0.878 0.723 0.1049 0.0285 -0.0520 0.0000
H12 2.782 1.947 2.797 2.782 1.947 2.797 0.0188 -0.0110 -0.0171 0.0000
H13 -0.498 -4.615 1.447 -0.498 -4.615 1.447 0.0000 0.0000 0.0000 0.0000
H14 -3.390 -3.349 2.616 -3.390 -3.349 2.616 0.0002 0.0001 0.0002 0.0000
H15 -0.471 -2.566 4.059 -0.471 -2.566 4.059 0.0002 0.0002 0.0001 0.0000
H16 -4.291 4.161 -0.731 -4.291 4.161 -0.731 -0.0001 0.0000 0.0001 0.0000
H17 -1.247 3.461 -1.982 -1.247 3.461 -1.982 0.0000 -0.0001 0.0003 0.0000
H18 -4.015 2.260 -3.426 -4.015 2.260 -3.426 0.0000 -0.0002 0.0000 0.0000

Sum of the work: 0.0233 hartree. Energy above the relaxed shape: 0.0213 hartree

## C=C(C)CO[P@@](=O)(O)OP(=O)(O)O

atom x y z x0 y0 z0 Fx Fy Fz work
C1 -2.316 2.469 6.242 -2.293 2.484 6.221 -0.0162 0.0190 -0.0322 0.0003
C2 -1.741 1.223 4.120 -1.731 1.212 4.118 0.0030 -0.0025 -0.0024 0.0000
C3 0.062 -0.991 4.052 0.031 -1.001 4.056 -0.0159 0.0118 -0.0173 0.0002
C4 -2.997 1.921 1.674 -2.959 1.931 1.677 0.0240 -0.0117 -0.0005 0.0004
O5 -1.056 2.622 -0.186 -1.050 2.602 -0.187 -0.0049 -0.0108 -0.0181 0.0001
P6 -0.604 1.026 -2.668 -0.585 0.975 -2.571 0.0051 -0.0225 0.0462 0.0029
O7 -2.487 -0.965 -3.238 -2.471 -0.963 -3.169 0.0123 0.0169 -0.0015 0.0001
O8 0.073 3.054 -4.654 0.023 2.996 -4.624 0.0000 0.0012 -0.0064 -0.0001
O9 2.135 -0.366 -1.994 2.098 -0.390 -2.071 -0.0140 -0.0079 -0.0369 0.0018
P10 3.076 -2.234 -4.355 3.064 -2.206 -4.303 -0.0208 -0.0203 0.0625 0.0015
O11 3.231 -0.808 -6.667 3.210 -0.780 -6.666 0.0020 0.0131 -0.0239 0.0002
O12 5.626 -3.341 -3.259 5.606 -3.318 -3.297 -0.0458 -0.0128 0.0090 0.0001
O13 1.212 -4.591 -4.200 1.276 -4.536 -4.169 0.0113 0.0204 -0.0009 0.0009
H14 -1.543 1.951 7.988 -1.507 1.940 8.026 0.0087 -0.0052 0.0226 0.0006
H15 -3.564 4.141 6.121 -3.560 4.086 6.187 0.0076 -0.0132 0.0051 0.0005
H16 0.616 -1.403 5.912 0.687 -1.468 5.945 0.0096 -0.0079 0.0248 0.0010
H17 -0.913 -2.626 3.273 -0.902 -2.658 3.252 0.0020 -0.0027 -0.0024 0.0001
H18 1.737 -0.610 2.921 1.669 -0.598 2.876 -0.0020 0.0009 -0.0018 0.0001
H19 -4.112 0.370 0.951 -4.081 0.384 0.912 -0.0009 -0.0048 -0.0045 0.0000
H20 -4.137 3.539 1.852 -4.137 3.598 1.894 -0.0145 0.0196 0.0040 0.0007
H21 1.106 2.247 -5.949 1.056 2.243 -5.956 0.0017 0.0025 -0.0040 0.0000
H22 6.946 -2.601 -4.129 7.032 -2.574 -4.144 0.0378 0.0163 -0.0197 0.0020
H23 -0.544 -4.000 -3.972 -0.471 -3.954 -4.006 0.0098 0.0008 -0.0017 0.0004

Sum of the work: 0.0136 hartree. Energy above the relaxed shape: 0.0137 hartree